**Conformers, computed (isolated molecules, atoms numbered as in the SMILES, hydrogens last, ±0.4 kJ/mol)**

C=C[C@@H](OC)O/C=C/OC(C)=O:

conformer  shape                                                                                        energy above the lowest (kJ/mol)
1          C1-C2-C3-O4 14°; C2-C3-O4-C5 -173°; C2-C3-O6-C7 -63°; C3-O6-C7-C8 -12°; C7-C8-O9-C10 -179°   0.00
2          C1-C2-C3-O4 129°; C2-C3-O4-C5 -173°; C2-C3-O6-C7 -63°; C3-O6-C7-C8 157°; C7-C8-O9-C10 -177°  0.67
3          C1-C2-C3-O4 97°; C2-C3-O4-C5 57°; C2-C3-O6-C7 167°; C3-O6-C7-C8 11°; C7-C8-O9-C10 171°       1.49
4          C1-C2-C3-O4 26°; C2-C3-O4-C5 69°; C2-C3-O6-C7 171°; C3-O6-C7-C8 160°; C7-C8-O9-C10 -177°     2.24
5          C1-C2-C3-O4 127°; C2-C3-O4-C5 -173°; C2-C3-O6-C7 75°; C3-O6-C7-C8 149°; C7-C8-O9-C10 179°    4.22

C=C[C@@H](OC)O/C=C\[S@@](C)=O:

conformer  shape                                                                                     energy above the lowest (kJ/mol)
1          C1-C2-C3-O4 9°; C2-C3-O4-C5 -171°; C2-C3-O6-C7 -62°; C3-O6-C7-C8 169°; C7-C8-S9-C10 79°   0.00
2          C1-C2-C3-O4 8°; C2-C3-O4-C5 -171°; C2-C3-O6-C7 -61°; C3-O6-C7-C8 170°; C7-C8-S9-C10 100°  0.62
3          C1-C2-C3-O4 -126°; C2-C3-O4-C5 59°; C2-C3-O6-C7 176°; C3-O6-C7-C8 162°; C7-C8-S9-C10 85°  1.35
4          C1-C2-C3-O4 27°; C2-C3-O4-C5 67°; C2-C3-O6-C7 171°; C3-O6-C7-C8 160°; C7-C8-S9-C10 81°    4.50

C=C[C@@H](OC)O/C=C\[S@](C)=O:

conformer  shape                                                                                         energy above the lowest (kJ/mol)
1          C1-C2-C3-O4 130°; C2-C3-O4-C5 -172°; C2-C3-O6-C7 -67°; C3-O6-C7-C8 176°; C7-C8-S9-C10 -77°    0.00
2          C1-C2-C3-O4 128°; C2-C3-O4-C5 -173°; C2-C3-O6-C7 79°; C3-O6-C7-C8 -164°; C7-C8-S9-C10 -78°    3.54
3          C1-C2-C3-O4 -132°; C2-C3-O4-C5 -172°; C2-C3-O6-C7 121°; C3-O6-C7-C8 -168°; C7-C8-S9-C10 -79°  3.74
4          C1-C2-C3-O4 130°; C2-C3-O4-C5 -176°; C2-C3-O6-C7 82°; C3-O6-C7-C8 159°; C7-C8-S9-C10 69°      4.62
5          C1-C2-C3-O4 116°; C2-C3-O4-C5 -76°; C2-C3-O6-C7 173°; C3-O6-C7-C8 -174°; C7-C8-S9-C10 -78°    5.21

C=C[C@@H](OC)O/C=C/[N+](=O)[O-]:

conformer  shape                                                                                      energy above the lowest (kJ/mol)
1          C1-C2-C3-O4 7°; C2-C3-O4-C5 -170°; C2-C3-O6-C7 -64°; C3-O6-C7-C8 179°; C7-C8-N9-O10 178°   0.00
2          C1-C2-C3-O4 -130°; C2-C3-O4-C5 60°; C2-C3-O6-C7 169°; C3-O6-C7-C8 7°; C7-C8-N9-O10 180°    3.14
3          C1-C2-C3-O4 15°; C2-C3-O4-C5 -171°; C2-C3-O6-C7 -66°; C3-O6-C7-C8 -7°; C7-C8-N9-O10 180°   3.42
4          C1-C2-C3-O4 132°; C2-C3-O4-C5 -171°; C2-C3-O6-C7 -67°; C3-O6-C7-C8 173°; C7-C8-N9-O10 0°   4.18
5          C1-C2-C3-O4 120°; C2-C3-O4-C5 -171°; C2-C3-O6-C7 81°; C3-O6-C7-C8 -4°; C7-C8-N9-O10 -179°  5.79